## Calculated heats of reaction (gas phase, 298.15 K, from a machine-learned potential, ±3 kJ/mol)

reaction	type	reaction enthalpy (kJ/mol)	Gibbs energy of reaction (kJ/mol)
COCCC(C)CO -> C=C(C)CCOC + water (O)	loss of water	37	-14
COCCC(C)CO -> COCCC(C)C=O + hydrogen ([H][H])	loss of hydrogen from the alcohol	76	36
COCCC(C)CO + chlorine (ClCl) -> COC(Cl)CC(C)CO + hydrogen chloride (Cl)	chlorination of a saturated carbon	-138	-138
COCCC(C)CO + methane (C) -> CCC(C)CO + dimethyl ether (COC)	exchange of groups with methane	34	23
CS(=O)CC(O)CCO -> CS(=O)C=CCCO + water (O)	loss of water	64	13
CS(=O)CC(O)CCO + methane (C) -> CC(O)CCO + dimethyl sulfoxide (CS(C)=O)	exchange of groups with methane	26	15
CS(=O)CC(O)CCO + methane (C) -> 1-propanol (CCCO) + CS(=O)CCO	exchange of groups with methane	40	27
CS(=O)CC(O)CCO -> CS(=O)CC(=O)CCO + hydrogen ([H][H])	loss of hydrogen from the alcohol	67	33
CC(=O)CCN(C=O)Cc1ccccc1 + chlorine (ClCl) -> CC(=O)CCN(C=O)C(Cl)c1ccccc1 + hydrogen chloride (Cl)	chlorination of a saturated carbon	-120	-118
CC(=O)CCN(C=O)Cc1ccccc1 + chlorine (ClCl) -> CC(=O)CCN(C=O)Cc1ccc(Cl)cc1 + hydrogen chloride (Cl)	chlorination of the aromatic ring	-124	-122
CC(=O)CCN(C=O)Cc1ccccc1 + water (O) -> CC(=O)CCNCc1ccccc1 + formic acid (O=CO)	hydrolysis of the C(=O)-N bond	44	35
CC(=O)CCN(C=O)Cc1ccccc1 + methylamine (CN) -> CN=C(C)CCN(C=O)Cc1ccccc1 + water (O)	imine formation with methylamine	7	7